Electron affinities of radicals, calculated (gas phase, 298.15 K, ±0.5 kcal/mol)

| radical | anion | electron affinity (kcal/mol) |
| --- | --- | --- |
| [CH2]C(=O)OC(N)C(=O)OCF | [CH2-]C(=O)OC(N)C(=O)OCF | 52.7 |
| CC(=O)O[C](N)C(=O)OCF | CC(=O)O[C-](N)C(=O)OCF | 38.8 |
| [CH2]C(=O)c1cc([N+](=O)[O-])on1 | [CH2-]C(=O)c1cc([N+](=O)[O-])on1 | 63.3 |